Computed bond lengths and angles (isolated molecules, atoms numbered as in the SMILES, hydrogens last):

NC(=O)CC(S)=C=O

bond	length (Å)
N1-C2	1.358
C2=O3	1.214
C2-C4	1.526
C4-C5	1.495
C5-S6	1.759
C5=C7	1.319
C7=O8	1.160

angle	value (degrees)
N1-C2-O3	122.7
N1-C2-C4	114.4
O3-C2-C4	122.9
C2-C4-C5	111.6
C4-C5-S6	122.2
C4-C5-C7	122.8
S6-C5-C7	114.9
C5-C7-O8	178.3

CN[C@H](N[C@H]1CCCC[C@H]1NC)[C@H]1CC[C@@H]2CCC[C@H](Cl)C[C@H]21

bond	length (Å)
C1-N2	1.454
N2-C3	1.462
C3-N4	1.453
N4-C5	1.462
C5-C6	1.524
C6-C7	1.524
C7-C8	1.524
C8-C9	1.523
C9-C10	1.529
C10-N11	1.457
N11-C12	1.454
C3-C13	1.545
C13-C14	1.553
C14-C15	1.528
C15-C16	1.525
C16-C17	1.524
C17-C18	1.532
C18-C19	1.529
C19-C20	1.524
C20-Cl21	1.805
C20-C22	1.522
C22-C23	1.521
C10-C5	1.533
C23-C13	1.565
C23-C16	1.537

angle	value (degrees)
C1-N2-C3	117.5
N2-C3-N4	109.3
N2-C3-C13	115.6
N4-C3-C13	111.2
C3-N4-C5	116.5
N4-C5-C6	108.7
N4-C5-C10	111.7
C6-C5-C10	111.6
C5-C6-C7	111.5
C6-C7-C8	110.7
C7-C8-C9	110.5
C8-C9-C10	112.2
C9-C10-N11	111.3
C9-C10-C5	109.6

CN[C@H](N[C@H]1CCCC[C@H]1NC)[C@@H]1CC[C@H]2CCC[C@H](Cl)C[C@@H]21

bond	length (Å)
C1-N2	1.458
N2-C3	1.449
C3-N4	1.472
N4-C5	1.463
C5-C6	1.528
C6-C7	1.527
C7-C8	1.525
C8-C9	1.526
C9-C10	1.521
C10-N11	1.458
N11-C12	1.454
C3-C13	1.537
C13-C14	1.541
C14-C15	1.547
C15-C16	1.537
C16-C17	1.520
C17-C18	1.528
C18-C19	1.529
C19-C20	1.524
C20-Cl21	1.810
C20-C22	1.525
C22-C23	1.526
C10-C5	1.539
C23-C13	1.542
C23-C16	1.535

angle	value (degrees)
C1-N2-C3	113.1
N2-C3-N4	112.3
N2-C3-C13	111.4
N4-C3-C13	111.3
C3-N4-C5	115.5
N4-C5-C6	109.8
N4-C5-C10	111.5
C6-C5-C10	108.6
C5-C6-C7	111.9
C6-C7-C8	110.6
C7-C8-C9	111.2
C8-C9-C10	111.1
C9-C10-N11	110.4
C9-C10-C5	110.2

CC[C@H]1C[C@H](/C=N/O)C[C@H]2NCC[C@H](N[C@@H]3CCCNCC3)[C@@H]12

bond	length (Å)
C1-C2	1.524
C2-C3	1.528
C3-C4	1.527
C4-C5	1.543
C5-C6	1.493
C6=N7	1.273
N7-O8	1.409
C5-C9	1.542
C9-C10	1.520
C10-N11	1.461
N11-C12	1.456
C12-C13	1.516
C13-C14	1.524
C14-N15	1.468
N15-C16	1.464
C16-C17	1.531
C17-C18	1.529
C18-C19	1.527
C19-N20	1.461
N20-C21	1.458
C21-C22	1.520
C14-C23	1.547
C23-C3	1.559
C23-C10	1.545
C22-C16	1.526

angle	value (degrees)
C1-C2-C3	113.4
C2-C3-C4	111.5
C2-C3-C23	114.9
C4-C3-C23	112.3
C3-C4-C5	111.8
C4-C5-C6	110.7
C4-C5-C9	111.4
C6-C5-C9	109.3
C5-C6-N7	120.3
C6-N7-O8	110.5
C5-C9-C10	111.2
C9-C10-N11	108.1
C9-C10-C23	109.5
N11-C10-C23	112.1

CC[C@H]1C[C@H](/C=N/O)C[C@H]2NCC[C@@H](N[C@H]3CCCNCC3)[C@@H]12

bond	length (Å)
C1-C2	1.525
C2-C3	1.536
C3-C4	1.532
C4-C5	1.530
C5-C6	1.491
C6=N7	1.273
N7-O8	1.407
C5-C9	1.529
C9-C10	1.523
C10-N11	1.460
N11-C12	1.459
C12-C13	1.520
C13-C14	1.526
C14-N15	1.458
N15-C16	1.462
C16-C17	1.535
C17-C18	1.526
C18-C19	1.552
C19-N20	1.455
N20-C21	1.459
C21-C22	1.522
C14-C23	1.545
C23-C3	1.545
C23-C10	1.536
C22-C16	1.526

angle	value (degrees)
C1-C2-C3	113.4
C2-C3-C4	112.0
C2-C3-C23	116.9
C4-C3-C23	107.9
C3-C4-C5	111.6
C4-C5-C6	110.4
C4-C5-C9	108.9
C6-C5-C9	110.1
C5-C6-N7	120.3
C6-N7-O8	110.5
C5-C9-C10	113.2
C9-C10-N11	110.6
C9-C10-C23	112.4
N11-C10-C23	110.1

benzylbenzene, c1ccc(Cc2ccccc2)cc1

bond	length (Å)
C1:C2	1.393
C2:C3	1.388
C3:C4	1.396
C4-C5	1.509
C5-C6	1.509
C6:C7	1.392
C7:C8	1.393
C8:C9	1.388
C9:C10	1.393
C10:C11	1.388
C4:C12	1.392
C12:C13	1.393
C13:C1	1.388
C11:C6	1.396

angle	value (degrees)
C2-C1-C13	119.6
C1-C2-C3	120.1
C2-C3-C4	120.7
C3-C4-C5	120.1
C3-C4-C12	118.7
C5-C4-C12	121.2
C4-C5-C6	112.6
C5-C6-C7	121.3
C5-C6-C11	120.0
C7-C6-C11	118.7
C6-C7-C8	120.8
C7-C8-C9	120.1
C8-C9-C10	119.6
C9-C10-C11	120.1